**Reaction energies, computed (isolated molecules, 298.15 K, ±0.4 to 0.8 kcal/mol)**

reaction: type; reaction enthalpy (kcal/mol)
CC=NO + methylamine, CN = NCC=NO + methane, C: reverse of the exchange of groups with methane; -3.5
NCCNO = NCC=NO + hydrogen, [H][H]: reverse of the hydrogenation of the C=N bond; 14.9
NC(Cl)C=NO + hydrogen chloride, Cl = NCC=NO + chlorine, ClCl: reverse of the chlorination of a saturated carbon; 33.1
C=NO + ethylamine, CCN = NCC=NO + methane, C: reverse of the exchange of groups with methane; -6.4
O=C(O)C(Cl)C=NO + hydrogen chloride, Cl = O=C(O)CC=NO + chlorine, ClCl: reverse of the chlorination of a saturated carbon; 22.8
CNC(=O)CC=NO + water, O = O=C(O)CC=NO + methylamine, CN: reverse of the condensation of the acid with methylamine; 7.4
COC(=O)CC=NO + water, O = O=C(O)CC=NO + methanol, CO: reverse of the esterification with methanol; 5.0
C=NO + propionic acid, CCC(=O)O = O=C(O)CC=NO + methane, C: reverse of the exchange of groups with methane; -5.6
CCC=NO + formic acid, O=CO = O=C(O)CC=NO + methane, C: reverse of the exchange of groups with methane; -8.9
CC=NO + carbon dioxide, O=C=O = O=C(O)CC=NO: reverse of the loss of carbon dioxide; 8.1
O=C(O)CCNO = O=C(O)CC=NO + hydrogen, [H][H]: reverse of the hydrogenation of the C=N bond; 15.1
Nc1ccc(C=NO)cc1 + 2 water, O = O=[N+]([O-])c1ccc(C=NO)cc1 + 3 hydrogen, [H][H]: reverse of the reduction of the nitro group with hydrogen; 110.4
O=[N+]([O-])c1ccc(CNO)cc1 = O=[N+]([O-])c1ccc(C=NO)cc1 + hydrogen, [H][H]: reverse of the hydrogenation of the C=N bond; 12.4
C=NO + Cc1ccc([N+](=O)[O-])cc1 = O=[N+]([O-])c1ccc(C=NO)cc1 + methane, C: reverse of the exchange of groups with methane; -7.4
O=[N+]([O-])c1ccc(C=NO)cc1Cl + hydrogen chloride, Cl = O=[N+]([O-])c1ccc(C=NO)cc1 + chlorine, ClCl: reverse of the chlorination of the aromatic ring; 21.9
O=[N+]([O-])c1ccc(C=NO)c(Cl)c1 + hydrogen chloride, Cl = O=[N+]([O-])c1ccc(C=NO)cc1 + chlorine, ClCl: reverse of the chlorination of the aromatic ring; 26.9
O=[N+]([O-])c1ccc(C=NO)cc1[N+](=O)[O-] + water, O = O=[N+]([O-])c1ccc(C=NO)cc1 + nitric acid, O[N+](=O)[O-]: reverse of the nitration of the aromatic ring with nitric acid; 18.6
O=[N+]([O-])c1ccc(C=NO)c([N+](=O)[O-])c1 + water, O = O=[N+]([O-])c1ccc(C=NO)cc1 + nitric acid, O[N+](=O)[O-]: reverse of the nitration of the aromatic ring with nitric acid; 23.0
OCNO = OC=NO + hydrogen, [H][H]: reverse of the hydrogenation of the C=N bond; 9.8
C=CC=NO + water, O = OCCC=NO: reverse of the loss of water; -7.0
ON=CCC(O)Cl + hydrogen chloride, Cl = OCCC=NO + chlorine, ClCl: reverse of the chlorination of a saturated carbon; 32.9
O=CCC=NO + hydrogen, [H][H] = OCCC=NO: reverse of the loss of hydrogen from the alcohol; -18.9
CCC=NO + methanol, CO = OCCC=NO + methane, C: reverse of the exchange of groups with methane; -7.2
OCCCNO = OCCC=NO + hydrogen, [H][H]: reverse of the hydrogenation of the C=N bond; 14.6
CC=NO + ethanol, CCO = OCCC=NO + methane, C: reverse of the exchange of groups with methane; -3.7
OCC(Cl)C=NO + hydrogen chloride, Cl = OCCC=NO + chlorine, ClCl: reverse of the chlorination of a saturated carbon; 28.1
CC(C)C=NO = ON=CC1CC1 + hydrogen, [H][H]: reverse of the opening of the three-membered ring with hydrogen; 36.8
ONCC1CC1 = ON=CC1CC1 + hydrogen, [H][H]: reverse of the hydrogenation of the C=N bond; 13.0
ON=CC1CC1Cl + hydrogen chloride, Cl = ON=CC1CC1 + chlorine, ClCl: reverse of the chlorination of a saturated carbon; 27.2
CCCC=NO = ON=CC1CC1 + hydrogen, [H][H]: reverse of the opening of the three-membered ring with hydrogen; 35.4
ON=CC1(Cl)CC1 + hydrogen chloride, Cl = ON=CC1CC1 + chlorine, ClCl: reverse of the chlorination of a saturated carbon; 27.1
C=NO + methylcyclopropane, CC1CC1 = ON=CC1CC1 + methane, C: reverse of the exchange of groups with methane; -7.9
CCC(C)C=NO = ON=CC1CCC1 + hydrogen, [H][H]: reverse of the opening of the four-membered ring with hydrogen; 35.8
ON=CC1CCC1Cl + hydrogen chloride, Cl = ON=CC1CCC1 + chlorine, ClCl: reverse of the chlorination of a saturated carbon; 32.2
ONCC1CCC1 = ON=CC1CCC1 + hydrogen, [H][H]: reverse of the hydrogenation of the C=N bond; 13.8
CCCCC=NO = ON=CC1CCC1 + hydrogen, [H][H]: reverse of the opening of the four-membered ring with hydrogen; 34.3
ON=CC1CC(Cl)C1 + hydrogen chloride, Cl = ON=CC1CCC1 + chlorine, ClCl: reverse of the chlorination of a saturated carbon; 30.8
C=NO + methylcyclobutane, CC1CCC1 = ON=CC1CCC1 + methane, C: reverse of the exchange of groups with methane; -6.7
C=NO + methyloxirane, CC1CO1 = ON=CC1CO1 + methane, C: reverse of the exchange of groups with methane; -5.3
OCC(O)C=NO = ON=CC1CO1 + water, O: reverse of the opening of the epoxide with water; 23.0
ON=CC1OC1Cl + hydrogen chloride, Cl = ON=CC1CO1 + chlorine, ClCl: reverse of the chlorination of a saturated carbon; 29.8
ONCC1CO1 = ON=CC1CO1 + hydrogen, [H][H]: reverse of the hydrogenation of the C=N bond; 14.9
ON=CC1(Cl)CO1 + hydrogen chloride, Cl = ON=CC1CO1 + chlorine, ClCl: reverse of the chlorination of a saturated carbon; 28.2